Geometry and vibrations of C=C[C@@H](C#N)O/C=C\CN, C7H10N2O, computed (isolated molecules, Å, at the energy minimum)

20
C7H10N2O
C 2.636 -0.372 0.234
H -2.998 -1.135 0.890
C -1.805 0.603 1.091
C 3.173 -0.929 -0.847
O 0.482 -0.031 1.144
N -2.933 -0.109 -0.912
H -2.554 1.329 1.376
H -1.419 -1.247 0.117
C 1.423 0.509 0.231
H 4.057 -1.542 -0.768
H -3.349 -0.890 -1.402
H 1.699 1.523 0.545
N 0.272 0.673 -2.132
H 3.062 -0.523 1.217
H -2.246 0.293 -1.539
C -0.544 0.853 1.430
C 0.802 0.614 -1.106
H -0.236 1.748 1.960
H 2.746 -0.787 -1.831
C -2.265 -0.581 0.302

Vibrational wavenumbers, cm⁻¹: 44, 54, 90, 98, 149, 177, 215, 271, 278, 330, 362, 408, 533, 566, 613, 643, 706, 800, 881, 892, 915, 954, 970, 994, 999, 1013, 1069, 1094, 1130, 1150, 1191, 1257, 1318, 1329, 1334, 1365, 1393, 1446, 1459, 1516, 1666, 1698, 1717, 2291, 3004, 3030, 3073, 3149, 3156, 3189, 3193, 3252, 3497, 3585
Zero-point energy: 102.2 kcal/mol
Entropy at 298.15 K (vibrations below 60 cm^-1 counted as 60): 434.9 J/(mol K)
Rotational constants (GHz): 2.227, 0.850, 0.706